# Calculated vibrations (isolated molecules, harmonic)

## C1CC[C@@H]2C[C@H]3SCNC[C@@H]3C[C@H]2C1, C12H21NS

Vibrational wavenumbers, cm⁻¹: 33, 81, 130, 159, 181, 196, 285, 299, 320, 334, 335, 353, 386, 415, 443, 485, 514, 528, 585, 602, 691, 745, 784, 801, 843, 862, 875, 877, 889, 919, 933, 955, 978, 993, 1037, 1051, 1062, 1071, 1076, 1098, 1123, 1136, 1151, 1157, 1166, 1176, 1180, 1200, 1219, 1243, 1274, 1283, 1298, 1302, 1309, 1318, 1319, 1341, 1350, 1361, 1363, 1369, 1378, 1383, 1387, 1391, 1397, 1401, 1409, 1471, 1483, 1486, 1488, 1491, 1495, 1496, 1502, 1506, 2978, 2992, 3005, 3007, 3009, 3011, 3015, 3018, 3022, 3022, 3028, 3053, 3057, 3062, 3062, 3073, 3074, 3077, 3078, 3123, 3519
Zero-point energy: 200.6 kcal/mol
Entropy at 298.15 K (vibrations below 60 cm^-1 counted as 60): 458.4 J/(mol K)
Rotational constants (GHz): 1.461, 0.347, 0.293

## C1CC[C@H]2C[C@@H]3CNCS[C@H]3C[C@H]2C1, C12H21NS

Vibrational wavenumbers, cm⁻¹: 57, 76, 117, 161, 196, 239, 275, 298, 311, 330, 342, 370, 394, 408, 459, 462, 492, 596, 616, 659, 674, 764, 765, 787, 825, 843, 863, 871, 907, 915, 931, 962, 983, 995, 1008, 1029, 1044, 1063, 1086, 1092, 1107, 1115, 1147, 1149, 1166, 1174, 1183, 1205, 1214, 1254, 1268, 1280, 1292, 1297, 1311, 1314, 1326, 1336, 1349, 1357, 1368, 1376, 1382, 1385, 1389, 1397, 1404, 1411, 1416, 1484, 1486, 1489, 1490, 1496, 1500, 1503, 1506, 1512, 2994, 2999, 3007, 3010, 3017, 3020, 3022, 3025, 3029, 3032, 3035, 3052, 3065, 3066, 3070, 3075, 3077, 3080, 3089, 3126, 3535
Zero-point energy: 200.9 kcal/mol
Entropy at 298.15 K (vibrations below 60 cm^-1 counted as 60): 456.6 J/(mol K)
Rotational constants (GHz): 1.266, 0.389, 0.342

## C1CC[C@@H]2C[C@H]3SCS[C@H]3C[C@H]2C1, C11H18S2

Vibrational wavenumbers, cm⁻¹: 75, 84, 112, 174, 202, 217, 278, 291, 332, 341, 372, 416, 427, 458, 497, 536, 573, 596, 702, 726, 760, 768, 795, 830, 864, 869, 880, 903, 930, 950, 980, 992, 1016, 1053, 1073, 1090, 1099, 1101, 1129, 1134, 1141, 1158, 1195, 1200, 1222, 1226, 1233, 1278, 1286, 1289, 1302, 1315, 1339, 1342, 1347, 1371, 1381, 1386, 1388, 1392, 1406, 1407, 1479, 1481, 1483, 1491, 1492, 1494, 1507, 2964, 3001, 3006, 3009, 3016, 3018, 3023, 3031, 3043, 3060, 3063, 3066, 3070, 3074, 3074, 3079, 3083, 3134
Zero-point energy: 172.2 kcal/mol
Entropy at 298.15 K (vibrations below 60 cm^-1 counted as 60): 445.3 J/(mol K)
Rotational constants (GHz): 1.326, 0.397, 0.350

## C1CC[C@H]2C[C@@H]3SCS[C@@H]3C[C@H]2C1, C11H18S2

Vibrational wavenumbers, cm⁻¹: 67, 87, 111, 159, 183, 242, 277, 295, 338, 363, 389, 407, 417, 484, 515, 561, 607, 633, 694, 722, 748, 762, 771, 816, 859, 872, 877, 895, 922, 949, 964, 1000, 1005, 1032, 1064, 1079, 1090, 1104, 1120, 1132, 1140, 1159, 1195, 1204, 1212, 1238, 1244, 1275, 1282, 1294, 1298, 1321, 1338, 1355, 1360, 1370, 1373, 1385, 1387, 1393, 1404, 1430, 1462, 1484, 1487, 1489, 1496, 1501, 1508, 3004, 3013, 3017, 3017, 3021, 3023, 3024, 3047, 3051, 3058, 3063, 3064, 3068, 3074, 3074, 3078, 3080, 3136
Zero-point energy: 172.4 kcal/mol
Entropy at 298.15 K (vibrations below 60 cm^-1 counted as 60): 444.6 J/(mol K)
Rotational constants (GHz): 1.274, 0.433, 0.379